Conformers, computed (gas phase, atoms numbered as in the SMILES, hydrogens last, ±0.004 eV):

**N#CCC/C=C/B(O)O**

{"conformer": "1", "shape": "C2-C3-C4-C5 -65°; C3-C4-C5-C6 107°; C5-C6-B7-O8 -6°; C6-B7-O8-H16 179°; C6-B7-O9-H17 -1°", "energy_above_the_lowest_ev": 0.000}
{"conformer": "2", "shape": "C2-C3-C4-C5 63°; C3-C4-C5-C6 119°; C5-C6-B7-O8 -1°; C6-B7-O8-H16 180°; C6-B7-O9-H17 -180°", "energy_above_the_lowest_ev": 0.106}
{"conformer": "3", "shape": "C2-C3-C4-C5 59°; C3-C4-C5-C6 118°; C5-C6-B7-O8 2°; C6-B7-O8-H16 0°; C6-B7-O9-H17 0°", "energy_above_the_lowest_ev": 0.112}
{"conformer": "4", "shape": "C2-C3-C4-C5 -65°; C3-C4-C5-C6 113°; C5-C6-B7-O8 -180°; C6-B7-O8-H16 -179°; C6-B7-O9-H17 179°", "energy_above_the_lowest_ev": 0.115}
{"conformer": "5", "shape": "C2-C3-C4-C5 65°; C3-C4-C5-C6 -99°; C5-C6-B7-O8 -145°; C6-B7-O8-H16 3°; C6-B7-O9-H17 6°", "energy_above_the_lowest_ev": 0.125}

**N#CCC/C=C\B(O)O**

{"conformer": "1", "shape": "C2-C3-C4-C5 -66°; C3-C4-C5-C6 111°; C5-C6-B7-O8 124°; C6-B7-O8-H16 177°; C6-B7-O9-H17 -6°; hydrogen bond O9-H···N1 2.15 Å", "energy_above_the_lowest_ev": 0.000}
{"conformer": "2", "shape": "C2-C3-C4-C5 176°; C3-C4-C5-C6 91°; C5-C6-B7-O8 166°; C6-B7-O8-H16 -2°; C6-B7-O9-H17 180°", "energy_above_the_lowest_ev": 0.058}
{"conformer": "3", "shape": "C2-C3-C4-C5 -64°; C3-C4-C5-C6 110°; C5-C6-B7-O8 118°; C6-B7-O8-H16 -3°; C6-B7-O9-H17 -5°; hydrogen bond O9-H···N1 2.19 Å", "energy_above_the_lowest_ev": 0.084}

**CO[C@@H](C#C[C@@H]1C[C@@H](N(C)C)C[C@@H]2O[C@H]12)[C@@H](C)c1ncccn1**

{"conformer": "1", "shape": "C1-O2-C3-C4 66°; C7-C8-N9-C10 -178°; O2-C3-C16-C17 62°; C3-C16-C18-N19 117°", "energy_above_the_lowest_ev": 0.000}
{"conformer": "2", "shape": "C1-O2-C3-C4 67°; C7-C8-N9-C10 -58°; O2-C3-C16-C17 -62°; C3-C16-C18-N19 57°", "energy_above_the_lowest_ev": 0.070}
{"conformer": "3", "shape": "C1-O2-C3-C4 67°; C7-C8-N9-C10 -178°; O2-C3-C16-C17 -63°; C3-C16-C18-N19 58°", "energy_above_the_lowest_ev": 0.079}
{"conformer": "4", "shape": "C1-O2-C3-C4 63°; C7-C8-N9-C10 -57°; O2-C3-C16-C17 -177°; C3-C16-C18-N19 110°", "energy_above_the_lowest_ev": 0.153}
{"conformer": "5", "shape": "C1-O2-C3-C4 64°; C7-C8-N9-C10 53°; O2-C3-C16-C17 61°; C3-C16-C18-N19 -55°", "energy_above_the_lowest_ev": 0.211}

**CO[C@@H](C#C[C@@H]1C[C@@H](N(C)C)C[C@@H]2O[C@H]12)[C@H](C)c1ncccn1**

{"conformer": "1", "shape": "C1-O2-C3-C4 66°; C7-C8-N9-C10 -178°; O2-C3-C16-C17 -58°; C3-C16-C18-N19 -69°", "energy_above_the_lowest_ev": 0.000}
{"conformer": "2", "shape": "C1-O2-C3-C4 66°; C7-C8-N9-C10 -177°; O2-C3-C16-C17 -57°; C3-C16-C18-N19 110°", "energy_above_the_lowest_ev": 0.002}
{"conformer": "3", "shape": "C1-O2-C3-C4 67°; C7-C8-N9-C10 -76°; O2-C3-C16-C17 179°; C3-C16-C18-N19 -134°", "energy_above_the_lowest_ev": 0.029}
{"conformer": "4", "shape": "C1-O2-C3-C4 69°; C7-C8-N9-C10 -179°; O2-C3-C16-C17 179°; C3-C16-C18-N19 48°", "energy_above_the_lowest_ev": 0.030}
{"conformer": "5", "shape": "C1-O2-C3-C4 67°; C7-C8-N9-C10 167°; O2-C3-C16-C17 179°; C3-C16-C18-N19 -133°", "energy_above_the_lowest_ev": 0.052}

**CCC(=O)N(C)CC(C)(C)C**

{"conformer": "1", "shape": "C1-C2-C3-O4 0°; C2-C3-N5-C6 13°; C3-N5-C7-C8 100°; N5-C7-C8-C9 59°", "energy_above_the_lowest_ev": 0.000}
{"conformer": "2", "shape": "C1-C2-C3-O4 7°; C2-C3-N5-C6 -172°; C3-N5-C7-C8 104°; N5-C7-C8-C9 60°", "energy_above_the_lowest_ev": 0.032}
{"conformer": "3", "shape": "C1-C2-C3-O4 -95°; C2-C3-N5-C6 14°; C3-N5-C7-C8 99°; N5-C7-C8-C9 179°", "energy_above_the_lowest_ev": 0.037}

**C[C@@H]1[C@@H](F)S[C@@H](O[C@@H](Cl)CCO)C[C@@H]1S(=O)(=O)[C@@H](C=O)C(N)=O**

{"conformer": "1", "shape": "S5-C6-O7-C8 -68°; C6-O7-C8-Cl9 111°; O7-C8-C10-C11 58°; C8-C10-C11-O12 53°; C10-C11-O12-H35 73°; C1 on C2 axial; F4 on C3 axial; O7 on C6 axial; S15 on C14 equatorial; hydrogen bond N22-H···O20 1.98 Å", "energy_above_the_lowest_ev": 0.000}
{"conformer": "2", "shape": "S5-C6-O7-C8 -66°; C6-O7-C8-Cl9 144°; O7-C8-C10-C11 173°; C8-C10-C11-O12 -62°; C10-C11-O12-H35 174°; C1 on C2 axial; F4 on C3 axial; O7 on C6 axial; S15 on C14 equatorial; hydrogen bond N22-H···O20 2.11 Å", "energy_above_the_lowest_ev": 0.084}
{"conformer": "3", "shape": "S5-C6-O7-C8 -142°; C6-O7-C8-Cl9 72°; O7-C8-C10-C11 -52°; C8-C10-C11-O12 76°; C10-C11-O12-H35 -58°; hydrogen bond O12-H···O7 2.10 Å; hydrogen bond N22-H···O20 1.98 Å", "energy_above_the_lowest_ev": 0.134}
{"conformer": "4", "shape": "S5-C6-O7-C8 -131°; C6-O7-C8-Cl9 169°; O7-C8-C10-C11 -58°; C8-C10-C11-O12 152°; C10-C11-O12-H35 171°; hydrogen bond N22-H···O12 1.98 Å", "energy_above_the_lowest_ev": 0.173}
{"conformer": "5", "shape": "S5-C6-O7-C8 -56°; C6-O7-C8-Cl9 115°; O7-C8-C10-C11 59°; C8-C10-C11-O12 53°; C10-C11-O12-H35 73°", "energy_above_the_lowest_ev": 0.257}